Calculated proton affinities (isolated molecules, 298.15 K, ±1.8 kJ/mol)

NCCOCO:

ion formed: atom, proton affinity (kJ/mol)
[NH3+]CCOCO: N, 938

NCCOC[N+](=O)[O-]:

[NH3+]CCOC[N+](=O)[O-]: N, 930

NCOCC=O:

[NH3+]COCC=O: N, 924

NCOCCCO:

[NH3+]COCCCO: N, 943
NC[OH+]CCCO: O, 899

NCOCCO:

[NH3+]COCCO: N, 940

NCOCS:

[NH3+]COCS: N, 903
NCOC[SH2+]: S, 792